Calculated bond dissociation enthalpy by substituent (isolated molecules, 298.15 K, ±0.4 kcal/mol)

substituent,molecule,product,bond dissociation enthalpy (kcal/mol)
H,CNCS,C[NH] + [CH2]S,78.3
methylsulfonyl,CS(=O)(=O)CNCS,CS(=O)(=O)C[NH] + [CH2]S,79.3
mercapto,SCNCS,[CH2]S + [NH]CS,78.0
phenyl,SCNCc1ccccc1,[CH2]S + [NH]Cc1ccccc1,79.4
formyl,O=CCNCS,[NH]CC=O + [CH2]S,78.1
acetoxy,CC(=O)OCNCS,CC(=O)OC[NH] + [CH2]S,81.0
tert-butyl,CC(C)(C)CNCS,CC(C)(C)C[NH] + [CH2]S,77.6
fluoro,FCNCS,[NH]CF + [CH2]S,80.4
bromo,SCNCBr,[CH2]S + [NH]CBr,81.6
cyano,N#CCNCS,N#CC[NH] + [CH2]S,79.8
cyclopropyl,SCNCC1CC1,[CH2]S + [NH]CC1CC1,78.7
hydroxy,OCNCS,[NH]CO + [CH2]S,78.6
trifluoromethyl,FC(F)(F)CNCS,[NH]CC(F)(F)F + [CH2]S,79.1
vinyl,C=CCNCS,C=CC[NH] + [CH2]S,79.2
chloro,SCNCCl,[CH2]S + [NH]CCl,80.7
benzyl,SCNCCc1ccccc1,[CH2]S + [NH]CCc1ccccc1,79.1
ethyl,CCCNCS,CCC[NH] + [CH2]S,78.1
nitro,O=[N+]([O-])CNCS,[NH]C[N+](=O)[O-] + [CH2]S,79.7
methoxycarbonyl,COC(=O)CNCS,COC(=O)C[NH] + [CH2]S,77.8
methylthio,CSCNCS,CSC[NH] + [CH2]S,78.7
ethynyl,C#CCNCS,C#CC[NH] + [CH2]S,79.1
aminomethyl,NCCNCS,[NH]CCN + [CH2]S,78.0
carboxy,O=C(O)CNCS,[NH]CC(=O)O + [CH2]S,78.4
acetamido,CC(=O)NCNCS,CC(=O)NC[NH] + [CH2]S,80.5
hydroxymethyl,OCCNCS,[NH]CCO + [CH2]S,78.4
methoxy,COCNCS,COC[NH] + [CH2]S,79.9
isopropyl,CC(C)CNCS,CC(C)C[NH] + [CH2]S,77.9
carbamoyl,NC(=O)CNCS,[NH]CC(N)=O + [CH2]S,77.5
dimethylamino,CN(C)CNCS,CN(C)C[NH] + [CH2]S,78.9
amino,NCNCS,[NH]CN + [CH2]S,77.4
acetyl,CC(=O)CNCS,CC(=O)C[NH] + [CH2]S,78.8
methyl,CCNCS,CC[NH] + [CH2]S,78.3